Computed heats of reaction (isolated molecules, 298.15 K, ±0.8 kcal/mol)

reaction                                                                                             reaction enthalpy (kcal/mol)  Gibbs energy of reaction (kcal/mol)
O=C(O)c1cc(Cl)cc(Cl)n1 + O[N+](=O)[O-] → O=C(O)c1cc(Cl)c([N+](=O)[O-])c(Cl)n1 + O                    -17.0                         -15.9
O=C(O)c1cc(Cl)cc(Cl)n1 + CO → COC(=O)c1cc(Cl)cc(Cl)n1 + O                                            -2.7                          -1.7
O=C(O)c1cc(Cl)cc(Cl)n1 + O[N+](=O)[O-] → O=C(O)c1nc(Cl)cc(Cl)c1[N+](=O)[O-] + O                      -15.6                         -14.3
O=C(O)c1cc(Cl)cc(Cl)n1 → Clc1ccnc(Cl)c1 + O=C=O                                                      -4.8                          -15.8
O=C(O)c1cc([N+](=O)[O-])cc(S)n1 + ClCl → O=C(O)c1cc([N+](=O)[O-])c(Cl)c(S)n1 + Cl                    -21.5                         -21.1
O=C(O)c1cc([N+](=O)[O-])cc(S)n1 + O[N+](=O)[O-] → O=C(O)c1cc([N+](=O)[O-])c([N+](=O)[O-])c(S)n1 + O  -14.8                         -13.0
O=C(O)c1cc([N+](=O)[O-])cc(S)n1 → O=[N+]([O-])c1ccnc(S)c1 + O=C=O                                    -6.1                          -17.0
O=C(O)c1cc([N+](=O)[O-])cc(S)n1 + O[N+](=O)[O-] → O=C(O)c1nc(S)cc([N+](=O)[O-])c1[N+](=O)[O-] + O    -11.7                         -10.0
O=Cc1cc(CO)nc(Cc2ccccc2)c1 + CO → COC(O)c1cc(CO)nc(Cc2ccccc2)c1                                      -10.4                         2.6
O=Cc1cc(CO)nc(Cc2ccccc2)c1 + ClCl → O=Cc1cc(Cc2ccccc2)nc(C(O)Cl)c1 + Cl                              -33.1                         -32.0
O=Cc1cc(CO)nc(Cc2ccccc2)c1 + O[N+](=O)[O-] → O=Cc1cc(CO)nc(Cc2ccccc2)c1[N+](=O)[O-] + O              -22.6                         -20.9
O=Cc1cc(CO)nc(Cc2ccccc2)c1 + C → CO + Cc1cc(C=O)cc(Cc2ccccc2)n1                                      6.1                           3.4